Conformers, computed (isolated molecules, atoms numbered as in the SMILES, hydrogens last, ±0.4 kJ/mol):

C(=N/c1ccc2ccccc2c1)/c1nnnc2ccncc12:

| conformer | shape | relative energy (kJ/mol) |
| --- | --- | --- |
| 1 | C1-N2-C3-C4 131°; N2-C1-C13-N14 124° | 0.00 |
| 2 | C1-N2-C3-C4 51°; N2-C1-C13-N14 -126° | 2.46 |
| 3 | C1-N2-C3-C4 -53°; N2-C1-C13-N14 123° | 2.47 |
| 4 | C1-N2-C3-C4 53°; N2-C1-C13-N14 -122° | 2.51 |

C(=N\c1ccc2ccccc2n1)/[C@@H]1NCCS1:

| conformer | shape | relative energy (kJ/mol) |
| --- | --- | --- |
| 1 | C1-N2-C3-C4 -148°; N2-C1-C13-N14 11°; hydrogen bond N14-H···N2 2.18 Å | 0.00 |
| 2 | C1-N2-C3-C4 -147°; N2-C1-C13-N14 12° | 0.03 |
| 3 | C1-N2-C3-C4 151°; N2-C1-C13-N14 9°; hydrogen bond N14-H···N2 2.18 Å | 0.08 |
| 4 | C1-N2-C3-C4 155°; N2-C1-C13-N14 -138° | 4.87 |

C(=N/c1ccc2cncnc2c1)/c1ccccn1:

| conformer | shape | relative energy (kJ/mol) |
| --- | --- | --- |
| 1 | C1-N2-C3-C4 114°; N2-C1-C13-C14 -26° | 0.00 |
| 2 | C1-N2-C3-C4 -118°; N2-C1-C13-C14 31° | 0.15 |
| 3 | C1-N2-C3-C4 68°; N2-C1-C13-C14 29° | 0.59 |
| 4 | C1-N2-C3-C4 109°; N2-C1-C13-C14 156° | 5.05 |
| 5 | C1-N2-C3-C4 103°; N2-C1-C13-C14 165° | 5.38 |

C(=N\c1ccc2cncnc2c1)/c1ccccn1:

| conformer | shape | relative energy (kJ/mol) |
| --- | --- | --- |
| 1 | C1-N2-C3-C4 136°; N2-C1-C13-C14 0° | 0.00 |
| 2 | C1-N2-C3-C4 134°; N2-C1-C13-C14 -180° | 17.98 |

C(=N/c1ccc2scnc2c1)/[C@@H]1CC[C@H](CCCC2CCC2)OC1:

| conformer | shape | relative energy (kJ/mol) |
| --- | --- | --- |
| 1 | C1-N2-C3-C4 -106°; N2-C1-C12-C13 -159°; C14-C15-C16-C17 -179°; C15-C16-C17-C18 -61°; C16-C17-C18-C19 -176°; C1 on C12 axial; C16 on C15 equatorial | 0.00 |
| 2 | C1-N2-C3-C4 99°; N2-C1-C12-C13 -93°; C14-C15-C16-C17 68°; C15-C16-C17-C18 180°; C16-C17-C18-C19 -63°; C1 on C12 axial; C16 on C15 equatorial | 2.62 |
| 3 | C1-N2-C3-C4 108°; N2-C1-C12-C13 -129°; C14-C15-C16-C17 -174°; C15-C16-C17-C18 -55°; C16-C17-C18-C19 -58°; C1 on C12 equatorial; C16 on C15 axial | 5.58 |
| 4 | C1-N2-C3-C4 113°; N2-C1-C12-C13 -116°; C14-C15-C16-C17 60°; C15-C16-C17-C18 57°; C16-C17-C18-C19 55°; C1 on C12 axial; C16 on C15 equatorial | 5.93 |
| 5 | C1-N2-C3-C4 103°; N2-C1-C12-C13 97°; C14-C15-C16-C17 178°; C15-C16-C17-C18 86°; C16-C17-C18-C19 178°; C1 on C12 equatorial; C16 on C15 axial | 6.79 |